# Bonds broken and formed (calculated, isolated molecules, 298.15 K, bond dissociation enthalpies in kcal/mol, machine-learned potential, ±0.6 kcal/mol)

O=C1CC(CO)CN1[N+](=O)[O-] + N → NCO + O=C1CCCN1[N+](=O)[O-]; broken C-C in O=C1CC(CO)CN1[N+](=O)[O-] 86.0, N-H in N 107.2; formed C-N in NCO 88.1, C-H in O=C1CCCN1[N+](=O)[O-] 99.0; ΔH 193.2 - 187.1 = 6.1 kcal/mol

CC(C)c1cncc(CO)c1 + CCl → CC(C)c1cncc(C(C)O)c1 + Cl; broken C-H in CC(C)c1cncc(CO)c1 83.5, C-Cl in CCl 83.6; formed C-C in CC(C)c1cncc(C(C)O)c1 75.9, H-Cl in Cl 103.0; ΔH 167.1 - 178.9 = -11.8 kcal/mol

C=Cc1cccc(C(=O)NCO)c1 + OO → OCNO + C=Cc1cccc(C(=O)O)c1; broken N-C in C=Cc1cccc(C(=O)NCO)c1 97.7, O-O in OO 50.1; formed N-O in OCNO 64.9, C-O in C=Cc1cccc(C(=O)O)c1 109.6; ΔH 147.8 - 174.5 = -26.7 kcal/mol

C=CC=NCN + CCl → C + NCN=CC=CCl; broken H-C in C=CC=NCN 111.8, C-Cl in CCl 83.6; formed H-C in C 104.7, C-Cl in NCN=CC=CCl 95.2; ΔH 195.4 - 199.9 = -4.5 kcal/mol

CC(=O)C1CC(=O)N(C(C)(C)C)C1 + O → CC(=O)O + CC(C)(C)N1CCCC1=O; broken C-C in CC(=O)C1CC(=O)N(C(C)(C)C)C1 81.1, O-H in O 118.6; formed C-O in CC(=O)O 109.3, C-H in CC(C)(C)N1CCCC1=O 98.2; ΔH 199.7 - 207.5 = -7.8 kcal/mol